**Geometry and vibrations (computed, isolated molecules, Å, at the energy minimum)**

CC(=O)Oc1ccc2cccc(C(F)(F)F)c2c1, C13H9F3O2:

Harmonic vibrations (cm^-1): 30, 50, 58, 65, 87, 110, 148, 159, 197, 266, 295, 307, 333, 363, 392, 439, 467, 502, 517, 524, 538, 595, 602, 605, 646, 661, 691, 748, 761, 769, 798, 844, 858, 874, 907, 942, 959, 974, 996, 1012, 1030, 1071, 1084, 1151, 1162, 1171, 1187, 1199, 1236, 1244, 1257, 1282, 1346, 1371, 1409, 1412, 1415, 1480, 1485, 1487, 1502, 1553, 1633, 1655, 1681, 1824, 3068, 3143, 3182, 3185, 3187, 3205, 3221, 3224, 3231
Zero-point energy: 508.8 kJ/mol
Entropy at 298.15 K (vibrations below 60 cm^-1 counted as 60): 523.1 J/(mol K)
Rotational constants (GHz): 0.682, 0.278, 0.212

27
CC(=O)Oc1ccc2cccc(C(F)(F)F)c2c1 C13H9F3O2
H 0.5218 1.5932 -0.3913
H 0.7362 -3.8654 0.6313
H -4.4848 3.3781 0.2704
F 1.9345 1.2150 -2.3609
C -0.8243 -1.7373 1.0570
F 2.9797 1.5927 -0.5185
C -1.0144 0.6108 0.6677
C 2.3348 -2.9708 -0.4612
C -2.9372 1.9343 0.3720
C 2.1698 -0.5943 -0.8656
H 2.8865 -3.8916 -0.5800
C 0.9245 -0.5424 -0.1728
C -3.4971 3.2822 0.7054
H -2.4826 -0.5645 1.7257
H -1.2034 -2.6657 1.4619
F 3.9163 0.4362 -2.0695
H -3.5489 3.3961 1.7863
C -1.5351 -0.5794 1.2094
O -3.4877 1.0670 -0.2437
H 3.7892 -1.7926 -1.5369
C 0.4138 -1.7517 0.3674
O -1.6737 1.8169 0.8756
C 1.1427 -2.9553 0.2105
C 2.7525 0.6584 -1.4549
C 2.8503 -1.7769 -1.0055
C 0.1740 0.6490 -0.0032
H -2.8373 4.0579 0.3235

CC(=O)Oc1ccc2cccc(N(C)C)c2c1, C14H15NO2:

Harmonic vibrations (cm^-1): 34, 54, 66, 84, 88, 113, 159, 176, 198, 238, 298, 308, 314, 328, 351, 369, 418, 451, 476, 504, 532, 535, 573, 590, 600, 645, 688, 711, 752, 760, 800, 843, 857, 892, 901, 926, 943, 968, 970, 982, 1032, 1062, 1070, 1079, 1094, 1125, 1151, 1178, 1181, 1192, 1216, 1238, 1249, 1261, 1276, 1346, 1360, 1408, 1409, 1416, 1446, 1470, 1478, 1480, 1487, 1492, 1495, 1507, 1514, 1531, 1554, 1631, 1640, 1673, 1818, 2958, 2972, 3067, 3081, 3084, 3132, 3142, 3147, 3179, 3182, 3183, 3196, 3209, 3212, 3233
Zero-point energy: 688.0 kJ/mol
Entropy at 298.15 K (vibrations below 60 cm^-1 counted as 60): 523.4 J/(mol K)
Rotational constants (GHz): 0.749, 0.342, 0.248

32
CC(=O)Oc1ccc2cccc(N(C)C)c2c1 C14H15NO2
C 0.6816 0.5539 -0.2546
H -2.7257 -1.1585 4.2814
C 2.5300 1.5063 -2.1342
C 1.2347 -0.3399 -1.2289
C -0.1761 0.0903 0.7701
H 2.7101 -2.5047 -1.5293
H -4.2826 -1.0532 3.4244
C 1.9610 2.3891 -1.2588
H 0.7021 3.8617 0.6027
C 1.0252 1.9293 -0.2983
C 2.1604 0.1423 -2.1271
C -0.7215 0.9818 1.6502
C -3.3669 -0.5277 3.6686
H -0.8814 -2.8921 -1.3986
H -1.2330 -1.1802 -1.1452
H 1.6738 -2.5127 -2.9748
N 0.8150 -1.6905 -1.2022
H 2.2238 3.4382 -1.2758
O -1.5389 0.5664 2.6987
C -2.6466 -0.1708 2.4043
H 1.3558 -3.6366 -1.6479
C 0.4434 2.8121 0.6441
C -0.5666 -1.8785 -1.6433
H -0.6598 -1.7360 -2.7281
C -0.4305 2.3552 1.5956
H -3.5847 0.3728 4.2380
H -0.3861 -0.9634 0.8562
O -2.9775 -0.4784 1.2940
H -0.8841 3.0195 2.3166
C 1.6882 -2.6266 -1.8815
H 3.2544 1.8501 -2.8594
H 2.6026 -0.5194 -2.8568

CC(=O)Oc1ccc2cccc(N)c2c1, C12H11NO2:

Harmonic vibrations (cm^-1): 30, 53, 78, 90, 128, 175, 233, 245, 300, 312, 343, 394, 427, 467, 499, 516, 527, 548, 567, 596, 641, 661, 702, 730, 750, 758, 792, 842, 873, 884, 892, 918, 954, 971, 979, 1033, 1047, 1070, 1101, 1142, 1152, 1182, 1229, 1237, 1250, 1277, 1315, 1383, 1409, 1415, 1419, 1480, 1484, 1487, 1505, 1561, 1632, 1642, 1673, 1679, 1819, 3068, 3142, 3170, 3183, 3184, 3185, 3202, 3209, 3231, 3552, 3650
Zero-point energy: 540.0 kJ/mol
Entropy at 298.15 K (vibrations below 60 cm^-1 counted as 60): 473.5 J/(mol K)
Rotational constants (GHz): 1.320, 0.375, 0.301

26
CC(=O)Oc1ccc2cccc(N)c2c1 C12H11NO2
C -1.3105 1.0755 -0.9276
C -0.3503 1.0111 0.1154
H -2.0278 4.3919 -0.8115
C -1.9154 2.3130 -1.2568
C -0.1463 -1.3613 -0.2260
H 1.5319 -4.9032 -0.1921
H 1.7337 1.5344 1.6428
C -1.5674 3.4446 -0.5687
C 0.2109 -0.2396 0.4697
C -1.0767 -1.3145 -1.2788
C 1.8951 -4.2766 0.6194
H 2.9564 -4.4355 0.7706
O 0.3150 -2.6306 0.1098
C -0.5928 3.3975 0.4477
H -2.3795 -0.0676 -2.4104
C 1.6498 -2.8358 0.2897
N 0.9619 2.1569 1.8232
H 1.3409 -4.5447 1.5163
H -0.3132 4.3075 0.9631
H 0.9040 -0.3207 1.2913
H -2.6490 2.3463 -2.0504
O 2.4861 -1.9832 0.1915
C 0.0224 2.2140 0.7887
H 1.3035 3.0662 2.0894
H -1.3316 -2.2291 -1.7941
C -1.6509 -0.1167 -1.6122

CC(=O)Oc1ccc2ccccc2c1, C12H10O2:

Harmonic vibrations (cm^-1): 33, 56, 80, 91, 160, 187, 282, 306, 320, 406, 438, 480, 495, 522, 531, 598, 624, 630, 662, 747, 768, 778, 782, 820, 859, 883, 904, 947, 966, 978, 983, 996, 1029, 1039, 1071, 1143, 1156, 1170, 1181, 1234, 1253, 1270, 1287, 1387, 1394, 1409, 1420, 1476, 1481, 1487, 1504, 1553, 1626, 1648, 1683, 1821, 3068, 3143, 3176, 3180, 3184, 3184, 3194, 3196, 3207, 3217
Zero-point energy: 495.1 kJ/mol
Entropy at 298.15 K (vibrations below 60 cm^-1 counted as 60): 449.1 J/(mol K)
Rotational constants (GHz): 2.168, 0.364, 0.329

24
CC(=O)Oc1ccc2ccccc2c1 C12H10O2
C 0.3352 -0.2390 -1.8302
H 2.8068 0.3796 -2.7197
C 3.6791 0.7655 0.5433
H -4.2212 -0.5971 2.3530
H -0.0169 -0.1456 2.0302
C 2.7197 0.4068 -1.6415
C 2.4811 0.4724 1.1422
C 3.8005 0.7330 -0.8635
C -0.9682 -0.4819 0.1641
C 1.3482 0.1354 0.3619
C -3.2571 -0.0780 0.5324
C 0.0967 -0.1638 0.9550
H 0.4303 -0.2651 -2.9074
C -4.4378 -0.6071 1.2870
H -4.6259 -1.6390 0.9985
H 4.5368 1.0244 1.1478
C 1.4697 0.1010 -1.0506
C -0.8658 -0.5277 -1.2408
O -3.2471 0.8785 -0.1892
H 2.3847 0.4975 2.2196
H 4.7495 0.9666 -1.3241
H -1.7342 -0.7793 -1.8305
O -2.1596 -0.8447 0.7882
H -5.3045 0.0077 1.0745

CC(=O)Oc1cccc2ccc(C(F)(F)F)cc12, C13H9F3O2:

Harmonic vibrations (cm^-1): 17, 20, 54, 60, 84, 97, 142, 174, 182, 261, 276, 286, 339, 380, 411, 427, 481, 507, 527, 535, 558, 583, 588, 599, 618, 668, 700, 749, 758, 759, 804, 844, 870, 884, 912, 919, 939, 982, 992, 1023, 1060, 1070, 1082, 1106, 1168, 1176, 1185, 1204, 1234, 1239, 1255, 1288, 1347, 1368, 1405, 1411, 1423, 1480, 1481, 1487, 1510, 1551, 1630, 1656, 1690, 1828, 3065, 3142, 3184, 3185, 3186, 3202, 3206, 3214, 3223
Zero-point energy: 508.1 kJ/mol
Entropy at 298.15 K (vibrations below 60 cm^-1 counted as 60): 525.4 J/(mol K)
Rotational constants (GHz): 0.587, 0.316, 0.223

27
CC(=O)Oc1cccc2ccc(C(F)(F)F)cc12 C13H9F3O2
C 2.2132 0.8716 -1.8077
H 1.5855 1.6219 -3.6993
F 1.2398 -2.7733 3.2469
H 3.8060 0.1822 0.2567
H -4.3334 -0.1044 -1.3086
C -3.9716 0.3523 -0.3913
H 3.2575 1.1039 -1.9650
C 2.7634 -0.0521 0.4231
C -2.5825 0.8759 -0.5825
C -0.0809 0.8594 -2.5636
H -0.9770 -0.8981 1.0062
F 0.9390 -0.8417 4.1386
H -0.8219 1.0877 -3.3156
C 0.0615 -0.6552 0.8421
C 0.4561 -0.0423 -0.3711
F -0.7007 -1.8417 3.1628
C 0.9995 -0.9461 1.7941
C 0.6098 -1.6006 3.0841
C 1.2820 1.1593 -2.7713
H -4.6203 1.1633 -0.0811
C -0.4700 0.2782 -1.3912
O -2.1690 1.9453 -0.2400
C 2.3664 -0.6436 1.5899
H -3.9557 -0.4171 0.3793
O -1.8054 -0.0638 -1.2041
C 1.8225 0.2639 -0.5905
H 3.0862 -0.8849 2.3591

CC(=O)Oc1cccc2ccc(C)cc12, C13H12O2:

Harmonic vibrations (cm^-1): 32, 51, 73, 84, 100, 120, 176, 226, 236, 308, 321, 366, 425, 437, 492, 505, 535, 544, 559, 604, 637, 685, 711, 753, 757, 798, 835, 872, 888, 900, 918, 942, 978, 986, 1018, 1027, 1061, 1066, 1070, 1095, 1166, 1178, 1219, 1231, 1248, 1264, 1286, 1362, 1405, 1410, 1416, 1420, 1474, 1481, 1487, 1492, 1492, 1511, 1549, 1625, 1653, 1686, 1824, 3036, 3067, 3100, 3127, 3142, 3170, 3182, 3183, 3186, 3189, 3199, 3212
Zero-point energy: 567.4 kJ/mol
Entropy at 298.15 K (vibrations below 60 cm^-1 counted as 60): 484.6 J/(mol K)
Rotational constants (GHz): 0.814, 0.550, 0.354

27
CC(=O)Oc1cccc2ccc(C)cc12 C13H12O2
C 0.1076 -0.9984 2.5570
H -2.7137 -1.8226 -2.6230
H -1.5448 -2.8115 -1.7452
H 0.7391 3.7329 -1.0985
O -0.8816 -0.3338 2.6740
H 2.1123 1.6254 2.3849
H -1.6201 0.4557 -3.6105
H -0.4601 -2.5848 3.8443
H -0.5737 2.5262 -2.8054
C 0.2878 0.4504 -0.2393
C 0.2026 1.6467 -0.9947
C -0.3219 -0.7314 -0.7280
C 0.8154 2.8276 -0.5115
H 1.9608 3.7277 1.0444
O 1.1383 -0.6764 1.7237
H 0.7110 -3.0434 2.5771
C -1.6504 -1.9867 -2.4467
C -1.0837 0.4609 -2.6704
C 1.5831 1.6418 1.4433
C -0.9996 -0.7407 -1.9208
C -0.5022 1.6162 -2.2242
H 1.2478 -2.1055 3.9618
C 0.9913 0.4987 0.9869
H -1.2051 -2.2870 -3.3959
C 0.4130 -2.2725 3.2836
C 1.4928 2.8248 0.6800
H -0.2459 -1.6403 -0.1468